Calculated positions (bohr), relaxed molecules. Atoms in no particular order

32
C13H16O3
C 3.136 -0.127 -1.904
C -4.663 -2.715 -0.938
O -2.446 3.032 1.185
H -2.129 1.272 1.502
H 5.919 -2.989 -1.748
C -1.230 3.704 -1.092
H 4.401 -2.391 1.180
H 2.095 -4.941 -3.466
O 2.756 0.252 -4.120
C -2.309 -3.342 -1.932
C 4.113 -2.583 -0.847
H 2.951 -6.466 -0.635
H 4.591 5.931 1.220
C 1.118 7.467 2.321
H -6.905 -2.369 2.427
H -1.633 2.337 -2.584
H -2.004 5.524 -1.671
C 1.618 3.964 -0.852
C 2.224 -4.707 -1.424
H 2.370 4.383 -2.728
C -0.350 -4.137 -0.358
C -5.084 -2.871 1.650
H -3.454 -3.784 5.253
H -1.978 -3.200 -3.944
O 2.679 1.562 -0.064
H 1.970 8.835 3.572
H 0.709 -4.896 3.485
C -0.794 -4.287 2.237
H -6.160 -2.093 -2.181
H -0.919 7.429 2.205
C 2.556 5.874 1.008
C -3.142 -3.659 3.239

Bonds of each atom but hydrogen, with their lengths:
C1: O9 2.280, C11 2.847, O25 2.539
C2: C10 2.631, C22 2.627, H29 2.043
O3: H4 1.816, C6 2.667
C6: O3 2.667, H16 2.063, H17 2.061, C18 2.870
O9: C1 2.280
C10: C2 2.631, C21 2.636, H24 2.044
C11: C1 2.847, H5 2.059, H7 2.056, C19 2.900
C14: H26 2.040, H30 2.041, C31 2.516
C18: C6 2.870, H20 2.064, O25 2.742, C31 2.826
C19: H8 2.059, C11 2.900, H12 2.060, C21 2.844
C21: C10 2.636, C19 2.844, C28 2.637
C22: C2 2.627, H15 2.042, C32 2.630
O25: C1 2.539, C18 2.742
C28: C21 2.637, H27 2.046, C32 2.629
C31: H13 2.047, C14 2.516, C18 2.826
C32: C22 2.630, H23 2.042, C28 2.629

Double bonds: C1=O9, C14=C31
Aromatic bonds: C2:C10, C2:C22, C10:C21, C21:C28, C22:C32, C28:C32

C18 [C@H]: H20, C6, O25 anticlockwise seen from C31

SMILES: C=C[C@H](CO)OC(=O)CCc1ccccc1

Atoms in the order of the SMILES: C14, C31, C18, C6, O3, O25, C1, O9, C11, C19, C21, C28, C32, C22, C2, C10


25
C11H14
C 1.602 -2.265 -2.646
H 1.333 0.950 -0.099
C -5.508 -0.035 6.504
H -2.167 -3.629 0.437
C -7.426 -0.951 7.884
H 1.836 3.309 -5.375
C 3.670 3.439 -4.493
H 3.960 5.086 -3.323
H -4.712 1.793 6.970
C 0.543 -0.892 -0.536
C -4.403 -1.360 4.384
C 3.528 -1.441 -4.084
H 6.007 1.093 -1.975
C -2.475 -0.450 2.988
C 5.896 2.402 -5.918
H -5.194 -3.194 3.917
H 0.755 -4.080 -3.076
C -1.378 -1.789 0.884
H -8.251 -2.771 7.453
H 4.167 -2.627 -5.628
H 5.535 1.595 -7.760
H 7.688 3.353 -5.731
H -1.683 1.385 3.452
C 4.880 0.988 -3.681
H -8.203 0.090 9.455

Bonds of each atom but hydrogen, with their lengths:
C1: C10 2.731, C12 2.541, H17 2.049
C3: C5 2.534, H9 2.048, C11 2.733
C5: C3 2.534, H19 2.044, H25 2.038
C7: H6 2.039, H8 2.041, C15 2.839, C24 2.851
C10: C1 2.731, H2 2.051, C18 2.552
C11: C3 2.733, C14 2.548, H16 2.051
C12: C1 2.541, H20 2.049, C24 2.809
C14: C11 2.548, C18 2.725, H23 2.052
C15: C7 2.839, H21 2.043, H22 2.037, C24 2.835
C18: H4 2.051, C10 2.552, C14 2.725
C24: C7 2.851, C12 2.809, H13 2.047, C15 2.835

Double bonds: C1=C12, C3=C5, C10=C18, C11=C14

C11=C14 E: C3 and C18 on opposite sides
C18=C10 E: C14 and C1 on opposite sides
C1=C12 Z: C10 and C24 on the same side

SMILES: C=C/C=C/C=C/C=C\C1CC1

Atoms in the order of the SMILES: C5, C3, C11, C14, C18, C10, C1, C12, C24, C15, C7